Enthalpies of isomers (computed, gas phase, 298.15 K)

**C13H14O (±0.6 kcal/mol)**

{"isomer": "CC(C)c1cccc(-c2ccco2)c1", "relative_enthalpy_kcal_per_mol": 0.0}
{"isomer": "c1occ2cc3c(cc12)CCCCC3", "relative_enthalpy_kcal_per_mol": 6.3}
{"isomer": "C=C(C)/C=C/c1cccc(C(C)=O)c1", "relative_enthalpy_kcal_per_mol": 7.2}
{"isomer": "C=C(/C=C/C(C)=O)c1ccc(C)cc1", "relative_enthalpy_kcal_per_mol": 9.8}
{"isomer": "C=C/C=C(\\Cc1ccccc1)C(C)=O", "relative_enthalpy_kcal_per_mol": 12.5}
{"isomer": "C=C[C@@H](C=O)/C=C/c1ccc(C)cc1", "relative_enthalpy_kcal_per_mol": 22.9}
{"isomer": "C#Cc1cc(C=O)cc(C(C)(C)C)c1", "relative_enthalpy_kcal_per_mol": 29.0}
{"isomer": "C#CCC(=O)c1cccc(C(C)C)c1", "relative_enthalpy_kcal_per_mol": 29.8}
{"isomer": "C/C=C/C=C/C=C\\Oc1ccccc1", "relative_enthalpy_kcal_per_mol": 30.9}
{"isomer": "C#C[C@@H]1CC[C@@H](Oc2ccccc2)C1", "relative_enthalpy_kcal_per_mol": 38.0}
{"isomer": "C=CC/C=C/C=C\\Oc1ccccc1", "relative_enthalpy_kcal_per_mol": 38.4}
{"isomer": "C(=C/C=C/C1CC1)/C=C/c1ccco1", "relative_enthalpy_kcal_per_mol": 56.5}

**C11H9NO (±0.6 kcal/mol)**

{"isomer": "N#CCCC(=C=O)c1ccccc1", "relative_enthalpy_kcal_per_mol": 0.0}
{"isomer": "C#CC[C@@H](O)c1ccc(C#N)cc1", "relative_enthalpy_kcal_per_mol": 21.2}
{"isomer": "CC#CC(=C=O)Cc1ccncc1", "relative_enthalpy_kcal_per_mol": 36.8}
{"isomer": "C#CCCC(=C=O)c1ccncc1", "relative_enthalpy_kcal_per_mol": 38.4}
{"isomer": "C#CCC(=C=O)Cc1ccncc1", "relative_enthalpy_kcal_per_mol": 42.3}

**C6H11OP (±0.18 kcal/mol)**

{"isomer": "CP(C)/C=C/C=C/O", "relative_enthalpy_kcal_per_mol": 0.0}
{"isomer": "CP(C)/C=C/C=C\\O", "relative_enthalpy_kcal_per_mol": 0.4}
{"isomer": "CP(C)/C=C\\C=C\\O", "relative_enthalpy_kcal_per_mol": 0.5}
{"isomer": "CP(C)/C=C\\C=C/O", "relative_enthalpy_kcal_per_mol": 1.4}

**C17H18 (±0.7 kcal/mol)**

{"isomer": "c1ccc([C@@H]2CC[C@H](c3ccccc3)C2)cc1", "relative_enthalpy_kcal_per_mol": 0.0}
{"isomer": "CCC/C=C/c1cccc(-c2ccccc2)c1", "relative_enthalpy_kcal_per_mol": 7.8}
{"isomer": "C/C(=C/Cc1ccccc1)c1ccc(C)cc1", "relative_enthalpy_kcal_per_mol": 8.6}
{"isomer": "Cc1cccc(/C=C/CCc2ccccc2)c1", "relative_enthalpy_kcal_per_mol": 9.2}
{"isomer": "C(=C\\c1ccccc1)/CCCc1ccccc1", "relative_enthalpy_kcal_per_mol": 11.0}
{"isomer": "C=CCc1cccc(Cc2ccc(C)cc2)c1", "relative_enthalpy_kcal_per_mol": 11.7}
{"isomer": "C(=C\\Cc1ccccc1)/CCc1ccccc1", "relative_enthalpy_kcal_per_mol": 12.2}
{"isomer": "C=CC[C@@H](c1ccccc1)c1ccc(C)cc1", "relative_enthalpy_kcal_per_mol": 13.4}
{"isomer": "C=CC[C@@H](Cc1ccccc1)c1ccccc1", "relative_enthalpy_kcal_per_mol": 14.0}
{"isomer": "c1ccc(Cc2ccc(C3CCC3)cc2)cc1", "relative_enthalpy_kcal_per_mol": 18.0}
{"isomer": "c1ccc(CCc2cccc(C3CC3)c2)cc1", "relative_enthalpy_kcal_per_mol": 18.1}
{"isomer": "c1ccc(C[C@@H](c2ccccc2)C2CC2)cc1", "relative_enthalpy_kcal_per_mol": 19.8}

**C8H16BrN3Si (±0.2 kcal/mol)**

{"isomer": "C[Si](C)(CC#N)[C@@H]1C[C@@H](N)[C@@H](Br)N1", "relative_enthalpy_kcal_per_mol": 0.0}
{"isomer": "C[Si](C)(CC#N)[C@@H]1C[C@H](N)[C@H](Br)N1", "relative_enthalpy_kcal_per_mol": 0.3}
{"isomer": "C[Si](C)(CC#N)[C@@H]1C[C@H](N)[C@@H](Br)N1", "relative_enthalpy_kcal_per_mol": 0.8}
{"isomer": "C[Si](C)(CC#N)[C@@H]1C[C@@H](N)[C@H](Br)N1", "relative_enthalpy_kcal_per_mol": 1.7}

**C9H16O (±0.2 kcal/mol)**

{"isomer": "OCC[C@@H]1C[C@H]1C1CCC1", "relative_enthalpy_kcal_per_mol": 0.0}
{"isomer": "OCC[C@@H]1C[C@@H]1C1CCC1", "relative_enthalpy_kcal_per_mol": 0.7}

**C17H22N2O5 (±0.3 kcal/mol)**

{"isomer": "COC(=O)[C@@]1([C@@H](C)c2cocn2)c2cc(O)[nH]c2CC[C@@H]1CCO", "relative_enthalpy_kcal_per_mol": 0.0}
{"isomer": "COC(=O)[C@@]1([C@@H](C)c2cocn2)c2cc(O)[nH]c2CC[C@H]1CCO", "relative_enthalpy_kcal_per_mol": 0.5}
{"isomer": "COC(=O)[C@@]1([C@H](C)c2cocn2)c2cc(O)[nH]c2CC[C@@H]1CCO", "relative_enthalpy_kcal_per_mol": 1.8}
{"isomer": "COC(=O)[C@@]1([C@H](C)c2cocn2)c2cc(O)[nH]c2CC[C@H]1CCO", "relative_enthalpy_kcal_per_mol": 2.1}

**C11H11NO3 (±0.2 kcal/mol)**

{"isomer": "COC(=O)/C=C/c1cccc(C(N)=O)c1", "relative_enthalpy_kcal_per_mol": 0.0}
{"isomer": "COC(=O)/C=C\\c1cccc(C(N)=O)c1", "relative_enthalpy_kcal_per_mol": 3.0}